Distorted molecules, computed forces (kcal/mol/Å, ±0.2) and positions (Å). Atoms in the order of the SMILES, hydrogens last

C=C[C@@H](N/C=C/CC)B(O)O:

Energy above the relaxed shape: 37.7 kcal/mol

atom Fx Fy Fz x y z
C1 40.4 -64.7 110.5 0.944 -2.455 -1.948
C2 -26.1 11.7 -37.1 1.376 -1.573 -1.017
C3 -57.9 -11.6 -69.3 1.268 -0.072 -1.210
N4 2.2 -3.4 29.9 0.646 0.729 -0.193
C5 -109.6 -27.3 -49.0 -0.585 0.314 0.248
C6 52.0 -1.2 -44.9 -1.187 0.353 1.463
C7 -89.9 -15.1 -34.4 -2.550 0.061 1.804
C8 66.8 -36.3 33.4 -3.375 1.342 2.244
B9 122.1 44.9 -45.1 2.595 0.538 -1.529
O10 -65.8 -38.9 58.4 2.952 1.126 -2.813
O11 -39.5 -12.5 -8.5 3.705 0.531 -0.626
H12 -32.8 25.4 -65.4 0.446 -2.214 -2.786
H13 4.1 50.4 -15.1 0.968 -3.590 -1.682
H14 10.5 -18.9 19.6 1.790 -1.835 -0.083
H15 20.2 -8.2 37.3 0.645 0.100 -2.188
H16 17.0 8.8 7.4 1.220 0.827 0.621
H17 42.3 18.4 49.0 -1.312 -0.023 -0.669
H18 24.0 14.3 35.2 -0.556 0.588 2.257
H19 3.8 15.4 -6.2 -2.647 -0.735 2.575
H20 23.6 12.5 28.6 -3.117 -0.372 0.887
H21 1.4 17.0 -21.8 -3.376 2.121 1.536
H22 -42.8 -13.1 3.7 -4.330 1.105 2.578
H23 -2.1 10.6 -6.4 -2.858 1.666 3.159
H24 33.4 9.0 4.3 3.836 1.425 -2.823
H25 3.0 13.1 -14.2 3.550 -0.038 0.152

O/C=C\C=C/CCO:

Energy above the relaxed shape: 5.0 kcal/mol

atom Fx Fy Fz x y z
O1 -21.5 10.7 20.3 0.429 -0.028 -2.119
C2 -8.6 22.2 -39.3 1.067 -1.122 -1.650
C3 20.6 -43.3 34.5 0.903 -1.778 -0.521
C4 18.8 9.3 -36.8 0.054 -1.553 0.668
C5 -16.1 -3.6 42.9 -0.182 -0.383 1.255
C6 -34.6 17.5 8.8 0.369 0.949 0.910
C7 8.8 -12.3 -7.2 -0.803 1.862 0.426
O8 8.7 8.0 9.7 -1.555 1.215 -0.636
H9 19.6 -6.7 -17.5 -0.306 0.284 -1.511
H10 5.1 -4.2 7.2 1.717 -1.481 -2.437
H11 -16.1 18.9 1.4 1.540 -2.697 -0.477
H12 -10.6 -11.7 12.0 -0.357 -2.453 1.051
H13 9.9 4.8 -14.2 -0.838 -0.434 2.152
H14 16.3 2.5 -16.8 1.100 0.846 0.149
H15 0.5 -8.4 -1.4 0.806 1.475 1.769
H16 -10.7 -6.6 1.9 -0.371 2.783 0.009
H17 8.5 0.7 -4.9 -1.498 2.090 1.250
H18 1.4 2.2 -0.5 -2.032 0.482 -0.232

C=C(/C=C/C(=O)O)CF:

Energy above the relaxed shape: 198.8 kcal/mol

atom Fx Fy Fz x y z
C1 115.9 59.2 -135.3 -0.102 -0.597 2.583
C2 16.8 60.4 198.7 0.368 -0.256 1.220
C3 -84.1 -55.1 -96.8 -0.476 -0.288 0.172
C4 -16.0 89.4 -66.5 -0.147 -0.105 -1.112
C5 941.9 646.9 -140.4 -1.491 -0.319 -2.230
O6 -836.0 -615.5 172.3 -2.230 -0.891 -2.042
O7 -25.7 -25.4 62.6 -0.970 0.401 -3.460
C8 -93.5 -115.4 -254.4 1.596 0.767 1.150
F9 129.2 18.6 226.2 2.292 0.823 2.112
H10 -97.8 -51.3 12.0 -0.988 -1.004 2.672
H11 17.9 5.7 24.0 0.520 -0.443 3.408
H12 26.7 0.8 38.3 -1.520 -0.729 0.093
H13 -24.1 -55.0 3.6 0.620 0.739 -1.403
H14 -24.4 -5.6 -59.1 -1.589 -0.058 -3.982
H15 -26.4 32.3 17.7 2.250 0.183 0.324
H16 -20.4 10.1 -2.9 1.396 1.731 0.715